Bond dissociation enthalpies (computed, gas phase, 298.15 K, some bonds left out, ±1.9 kJ/mol)

**C=CCNC=CC#N**

bond	radicals formed	bond dissociation enthalpy (kJ/mol)
C-C	[CH]=C + [CH2]NC=CC#N	385.5
C-N	[CH2]C=C + N#CC=C[NH]	251.4
C-N	C=CC[NH] + [CH]=CC#N	452.8
C-C	[CH]=CNCC=C + [C]#N	579.5
C-H	[CH]=CCNC=CC#N + [H]	468.6
C-H	C=[C]CNC=CC#N + [H]	454.8
C-H	C=C[CH]NC=CC#N + [H]	336.0
N-H	C=CC[N]C=CC#N + [H]	372.3
C-H	C=CCN[C]=CC#N + [H]	456.3
C-H	C=CCNC=[C]C#N + [H]	458.0

**c1n[nH]c2c1CCC2**

bond	radicals formed	bond dissociation enthalpy (kJ/mol)
C-H	[c]1n[nH]c2c1CCC2 + [H]	487.9
N-H	C1=N[N]C2=C1CCC2 + [H]	432.3
C-H	[CH]1CCc2[nH]ncc21 + [H]	375.9
C-H	[CH]1Cc2cn[nH]c2C1 + [H]	406.0
C-H	[CH]1CCc2cn[nH]c21 + [H]	362.8

**ClC1CNCCCN1**

bond	radicals formed	bond dissociation enthalpy (kJ/mol)
C-Cl	[Cl] + [CH]1CNCCCN1	339.9
C-H	Cl[C]1CNCCCN1 + [H]	395.2
N-H	ClC1C[N]CCCN1 + [H]	401.3
C-H	ClC1CN[CH]CCN1 + [H]	396.7
C-H	ClC1CNC[CH]CN1 + [H]	413.4
C-H	ClC1CNCC[CH]N1 + [H]	401.0
N-H	ClC1CNCCC[N]1 + [H]	415.9

**CC(=O)COC(=O)CO**

bond	radicals formed	bond dissociation enthalpy (kJ/mol)
C-C	[CH3] + O=[C]COC(=O)CO	359.7
C-C	C[C]=O + [CH2]OC(=O)CO	343.2
C-O	[CH2]C(C)=O + [O]C(=O)CO	355.9
C-O	CC(=O)C[O] + O=[C]CO	420.6
C-C	CC(=O)CO[C]=O + [CH2]O	386.2
C-O	[CH2]C(=O)OCC(C)=O + [OH]	380.0
C-H	[CH2]C(=O)COC(=O)CO + [H]	406.4
C-H	CC(=O)[CH]OC(=O)CO + [H]	384.7
C-H	CC(=O)COC(=O)[CH]O + [H]	354.9
O-H	CC(=O)COC(=O)C[O] + [H]	458.2

**OBCCl**

bond	radicals formed	bond dissociation enthalpy (kJ/mol)
B-O	[OH] + [BH]CCl	645.3
C-B	[BH]O + [CH2]Cl	430.0
C-Cl	[CH2]BO + [Cl]	335.0
O-H	[O]BCCl + [H]	451.8
B-H	O[B]CCl + [H]	440.6
C-H	OB[CH]Cl + [H]	381.7

**N#CCC(=O)C[N+](=O)[O-]**

bond	radicals formed	bond dissociation enthalpy (kJ/mol)
C-C	[C]#N + [CH2]C(=O)C[N+](=O)[O-]	459.2
C-C	[CH2]C#N + O=[C]C[N+](=O)[O-]	311.7
C-C	N#CC[C]=O + [CH2][N+](=O)[O-]	336.7
C-H	N#C[CH]C(=O)C[N+](=O)[O-] + [H]	375.7
C-H	N#CCC(=O)[CH][N+](=O)[O-] + [H]	401.7
C-N	[CH2]C(=O)CC#N + O=[N+][O-]	203.2